Conformers, calculated (isolated molecules, atoms numbered as in the SMILES, hydrogens last, ±0.4 kJ/mol)

C=C[C@H](N/C=C/CN)c1ccc(C(F)(F)F)cc1:

{"conformer": "1", "shape": "C1-C2-C3-N4 -119°; C2-C3-N4-C5 164°; C3-N4-C5-C6 15°; C5-C6-C7-N8 -113°; C6-C7-N8-H28 -63°", "relative_energy_kj_per_mol": 0.0}
{"conformer": "2", "shape": "C1-C2-C3-N4 -119°; C2-C3-N4-C5 163°; C3-N4-C5-C6 14°; C5-C6-C7-N8 -121°; C6-C7-N8-H28 -178°", "relative_energy_kj_per_mol": 1.0}
{"conformer": "3", "shape": "C1-C2-C3-N4 125°; C2-C3-N4-C5 172°; C3-N4-C5-C6 -10°; C5-C6-C7-N8 -114°; C6-C7-N8-H28 51°", "relative_energy_kj_per_mol": 3.0}
{"conformer": "4", "shape": "C1-C2-C3-N4 -119°; C2-C3-N4-C5 163°; C3-N4-C5-C6 16°; C5-C6-C7-N8 4°; C6-C7-N8-H28 -61°", "relative_energy_kj_per_mol": 4.2}
{"conformer": "5", "shape": "C1-C2-C3-N4 -120°; C2-C3-N4-C5 173°; C3-N4-C5-C6 -143°; C5-C6-C7-N8 -122°; C6-C7-N8-H28 -178°", "relative_energy_kj_per_mol": 5.2}

C=C[C@H](N/C=C\CN)c1ccc(C(F)(F)F)cc1:

{"conformer": "1", "shape": "C1-C2-C3-N4 135°; C2-C3-N4-C5 -51°; C3-N4-C5-C6 -151°; C5-C6-C7-N8 41°; C6-C7-N8-H28 177°; hydrogen bond N4-H···N8 2.09 Å", "relative_energy_kj_per_mol": 0.0}
{"conformer": "2", "shape": "C1-C2-C3-N4 140°; C2-C3-N4-C5 -54°; C3-N4-C5-C6 -146°; C5-C6-C7-N8 40°; C6-C7-N8-H28 59°; hydrogen bond N4-H···N8 2.09 Å", "relative_energy_kj_per_mol": 0.7}
{"conformer": "3", "shape": "C1-C2-C3-N4 -118°; C2-C3-N4-C5 -63°; C3-N4-C5-C6 143°; C5-C6-C7-N8 41°; C6-C7-N8-H28 60°; hydrogen bond N4-H···N8 2.15 Å", "relative_energy_kj_per_mol": 4.0}
{"conformer": "4", "shape": "C1-C2-C3-N4 -10°; C2-C3-N4-C5 -74°; C3-N4-C5-C6 -142°; C5-C6-C7-N8 -43°; C6-C7-N8-H28 -59°; hydrogen bond N4-H···N8 2.14 Å", "relative_energy_kj_per_mol": 7.3}
{"conformer": "5", "shape": "C1-C2-C3-N4 -118°; C2-C3-N4-C5 174°; C3-N4-C5-C6 -144°; C5-C6-C7-N8 -97°; C6-C7-N8-H28 52°", "relative_energy_kj_per_mol": 7.8}

O=CC(=O)/C=C/[C@H](O)C1CCC1:

{"conformer": "1", "shape": "O1-C2-C3-O4 177°; C2-C3-C5-C6 180°; C5-C6-C7-O8 9°; C6-C7-O8-H17 63°; C6-C7-C9-C10 175°", "relative_energy_kj_per_mol": 0.0}
{"conformer": "2", "shape": "O1-C2-C3-O4 179°; C2-C3-C5-C6 179°; C5-C6-C7-O8 1°; C6-C7-O8-H17 -175°; C6-C7-C9-C10 -68°", "relative_energy_kj_per_mol": 0.4}
{"conformer": "3", "shape": "O1-C2-C3-O4 178°; C2-C3-C5-C6 -180°; C5-C6-C7-O8 7°; C6-C7-O8-H17 63°; C6-C7-C9-C10 -169°", "relative_energy_kj_per_mol": 1.0}
{"conformer": "4", "shape": "O1-C2-C3-O4 -178°; C2-C3-C5-C6 179°; C5-C6-C7-O8 0°; C6-C7-O8-H17 -64°; C6-C7-C9-C10 70°", "relative_energy_kj_per_mol": 2.4}

C#CC[C@H](C=C)OC(=O)CN(C)C:

{"conformer": "1", "shape": "C2-C3-C4-C5 -63°; C3-C4-C5-C6 -122°; C3-C4-O7-C8 -82°; C4-O7-C8-O9 2°; O7-C8-C10-N11 -176°", "relative_energy_kj_per_mol": 0.0}
{"conformer": "2", "shape": "C2-C3-C4-C5 60°; C3-C4-C5-C6 116°; C3-C4-O7-C8 -78°; C4-O7-C8-O9 0°; O7-C8-C10-N11 -177°", "relative_energy_kj_per_mol": 0.5}
{"conformer": "3", "shape": "C2-C3-C4-C5 -177°; C3-C4-C5-C6 127°; C3-C4-O7-C8 -148°; C4-O7-C8-O9 1°; O7-C8-C10-N11 -173°", "relative_energy_kj_per_mol": 0.9}
{"conformer": "4", "shape": "C2-C3-C4-C5 58°; C3-C4-C5-C6 117°; C3-C4-O7-C8 -79°; C4-O7-C8-O9 -2°; O7-C8-C10-N11 177°", "relative_energy_kj_per_mol": 3.0}
{"conformer": "5", "shape": "C2-C3-C4-C5 61°; C3-C4-C5-C6 -121°; C3-C4-O7-C8 -79°; C4-O7-C8-O9 0°; O7-C8-C10-N11 -104°", "relative_energy_kj_per_mol": 4.2}

OCCOCc1ccc(C(F)(F)F)cc1:

{"conformer": "1", "shape": "H16-O1-C2-C3 52°; O1-C2-C3-O4 -61°; C2-C3-O4-C5 176°; C3-O4-C5-C6 69°; O4-C5-C6-C7 46°", "relative_energy_kj_per_mol": 0.0}
{"conformer": "2", "shape": "H16-O1-C2-C3 55°; O1-C2-C3-O4 -62°; C2-C3-O4-C5 176°; C3-O4-C5-C6 -68°; O4-C5-C6-C7 -49°", "relative_energy_kj_per_mol": 1.4}
{"conformer": "3", "shape": "H16-O1-C2-C3 53°; O1-C2-C3-O4 -61°; C2-C3-O4-C5 176°; C3-O4-C5-C6 -178°; O4-C5-C6-C7 -83°", "relative_energy_kj_per_mol": 3.0}
{"conformer": "4", "shape": "H16-O1-C2-C3 -55°; O1-C2-C3-O4 61°; C2-C3-O4-C5 -178°; C3-O4-C5-C6 178°; O4-C5-C6-C7 -55°", "relative_energy_kj_per_mol": 3.1}
{"conformer": "5", "shape": "H16-O1-C2-C3 45°; O1-C2-C3-O4 -58°; C2-C3-O4-C5 -85°; C3-O4-C5-C6 -72°; O4-C5-C6-C7 -40°", "relative_energy_kj_per_mol": 5.8}

CC#C/C=C/C=C/C=C/COC:

{"conformer": "1", "shape": "C4-C5-C6-C7 -180°; C6-C7-C8-C9 180°; C8-C9-C10-O11 -122°; C9-C10-O11-C12 70°", "relative_energy_kj_per_mol": 0.0}
{"conformer": "2", "shape": "C4-C5-C6-C7 180°; C6-C7-C8-C9 -180°; C8-C9-C10-O11 0°; C9-C10-O11-C12 -180°", "relative_energy_kj_per_mol": 0.3}
{"conformer": "3", "shape": "C4-C5-C6-C7 -179°; C6-C7-C8-C9 180°; C8-C9-C10-O11 -126°; C9-C10-O11-C12 -177°", "relative_energy_kj_per_mol": 1.5}
{"conformer": "4", "shape": "C4-C5-C6-C7 180°; C6-C7-C8-C9 179°; C8-C9-C10-O11 -116°; C9-C10-O11-C12 -74°", "relative_energy_kj_per_mol": 6.3}
{"conformer": "5", "shape": "C4-C5-C6-C7 180°; C6-C7-C8-C9 179°; C8-C9-C10-O11 -117°; C9-C10-O11-C12 -74°", "relative_energy_kj_per_mol": 6.3}